Enthalpies of homolysis, computed (isolated molecules, 298.15 K, from a machine-learned potential, ±0.02 eV):

**NCN1CCC(N)C1**

bond: radicals formed; enthalpy of homolysis (eV)
C-N: [NH2] (amino radical) + [CH2]N1CCC(N)C1; 3.464
C-N: [CH2]N + NC1CC[N]C1; 3.171
C-N: NCN1C[CH]CC1 + [NH2] (amino radical); 3.643
N-H: [NH]CN1CCC(N)C1 + [H] (hydrogen atom); 4.391
C-H: N[CH]N1CCC(N)C1 + [H] (hydrogen atom); 3.991
C-H: NCN1[CH]CC(N)C1 + [H] (hydrogen atom); 3.921
C-H: NCN1C[CH]C(N)C1 + [H] (hydrogen atom); 4.237
C-H: NCN1CC[C](N)C1 + [H] (hydrogen atom); 3.940
N-H: [NH]C1CCN(CN)C1 + [H] (hydrogen atom); 4.300
C-H: NCN1[CH]C(N)CC1 + [H] (hydrogen atom); 3.909

**NCc1cc2ccc(C(F)(F)F)cc2o1**

C-N: [NH2] (amino radical) + [CH2]c1cc2ccc(C(F)(F)F)cc2o1; 3.044
C-C: [CH2]N + FC(F)(F)c1ccc2c[c]oc2c1; 4.575
C-C: NCc1cc2cc[c]cc2o1 + F[C](F)F; 4.814
C-F: NCc1cc2ccc([C](F)F)cc2o1 + [F] (fluorine atom); 5.159
N-H: [NH]Cc1cc2ccc(C(F)(F)F)cc2o1 + [H] (hydrogen atom); 4.369
C-H: N[CH]c1cc2ccc(C(F)(F)F)cc2o1 + [H] (hydrogen atom); 3.435
C-H: NCc1[c]c2ccc(C(F)(F)F)cc2o1 + [H] (hydrogen atom); 5.221
C-H: NCc1cc2[c]cc(C(F)(F)F)cc2o1 + [H] (hydrogen atom); 4.941
C-H: NCc1cc2c[c]c(C(F)(F)F)cc2o1 + [H] (hydrogen atom); 4.968
C-H: NCc1cc2ccc(C(F)(F)F)[c]c2o1 + [H] (hydrogen atom); 5.051